**Electron affinities of radicals (computed, gas phase, 298.15 K, machine-learned potential, ±0.4 kcal/mol)**

radical,anion,electron affinity (kcal/mol)
CCC1CC1CC[O],CCC1CC1CC[O-],44.6
CCC1CC1C[NH],CCC1CC1C[NH-],18.1
CN(C)C1CC1[NH],CN(C)C1CC1[NH-],17.3
COC(=O)[C]1CC1C(F)(F)F,COC(=O)[C-]1CC1C(F)(F)F,52.4